Distorted molecules: calculated positions (Å) and forces (eV/Å, ±0.009); atoms in the order of the SMILES, hydrogens last

## Nc1ccc([C@H]2C=CCC[C@H]2[C@@H]2CO2)cc1

Energy above the relaxed shape: 0.566 eV

N1: at (0.236, -3.776, 3.008); force (-1.225, 2.277, -1.706)
C2: at (0.330, -2.527, 2.284); force (1.344, -1.973, -0.234)
C3: at (-0.248, -1.368, 2.731); force (-0.723, 0.025, 0.863)
C4: at (-0.133, -0.173, 2.030); force (-1.049, 0.386, 1.137)
C5: at (0.566, -0.127, 0.855); force (-0.129, 0.264, -0.997)
C6: at (0.550, 1.169, 0.068); force (2.459, -0.317, -0.312)
C7: at (1.913, 1.343, -0.627); force (-1.356, -0.091, -2.444)
C8: at (2.038, 1.298, -1.990); force (0.149, 0.083, 1.271)
C9: at (0.877, 1.046, -2.939); force (1.166, -1.263, 0.708)
C10: at (-0.348, 0.497, -2.203); force (1.370, 0.576, 0.408)
C11: at (-0.551, 1.330, -0.948); force (-1.608, -0.140, 0.344)
C12: at (-1.883, 0.998, -0.315); force (-0.935, 0.633, 0.312)
C13: at (-3.109, 1.795, -0.527); force (3.196, 2.416, -0.556)
O14: at (-2.386, 1.909, 0.726); force (0.215, -0.761, -0.900)
C15: at (1.165, -1.301, 0.381); force (-0.077, -0.363, 0.884)
C16: at (1.092, -2.494, 1.088); force (-1.329, 1.278, 0.948)
H17: at (0.973, -4.395, 2.842); force (1.120, -0.822, -0.156)
H18: at (0.023, -3.650, 3.958); force (-0.136, 0.026, 1.178)
H19: at (-0.838, -1.433, 3.644); force (0.102, 0.256, -0.098)
H20: at (-0.673, 0.725, 2.411); force (0.593, -0.786, -0.394)
H21: at (0.480, 1.965, 0.793); force (-0.241, 0.337, 0.269)
H22: at (2.786, 1.516, -0.058); force (0.674, 0.115, 0.757)
H23: at (3.037, 1.468, -2.436); force (-0.682, -0.136, 0.276)
H24: at (0.702, 1.956, -3.465); force (-0.538, 0.720, -0.457)
H25: at (1.220, 0.313, -3.681); force (-0.118, 0.167, -0.001)
H26: at (-0.183, -0.542, -1.918); force (-0.008, -0.064, -0.081)
H27: at (-1.182, 0.554, -2.853); force (-1.030, -0.027, -0.498)
H28: at (-0.607, 2.381, -1.206); force (0.145, 0.314, -0.210)
H29: at (-2.037, -0.042, -0.074); force (0.030, -0.212, 0.192)
H30: at (-2.988, 2.732, -1.150); force (-0.334, -1.219, 0.630)
H31: at (-4.059, 1.414, -0.453); force (-1.985, -1.028, 0.136)
H32: at (1.759, -1.300, -0.493); force (0.391, 0.227, -0.885)
H33: at (1.546, -3.371, 0.726); force (0.551, -0.901, -0.386)

## O/N=C(/Cc1ccc(F)cc1)C(F)(F)F

Energy above the relaxed shape: 1.663 eV

O1: at (0.718, 0.829, 3.605); force (-0.419, 0.258, 0.994)
N2: at (0.901, 1.212, 2.302); force (-0.361, 4.028, 2.959)
C3: at (1.142, 0.285, 1.580); force (0.334, -3.511, -7.335)
C4: at (1.339, 0.656, 0.038); force (-1.120, -1.951, 1.034)
C5: at (0.070, 0.273, -0.831); force (3.133, 0.190, 1.370)
C6: at (-1.138, 0.862, -0.599); force (2.895, 2.530, 4.142)
C7: at (-2.172, 0.607, -1.341); force (-6.627, 0.659, -0.558)
C8: at (-2.071, -0.279, -2.344); force (-0.937, -1.315, -2.689)
F9: at (-3.120, -0.553, -3.212); force (0.926, 0.435, 1.256)
C10: at (-0.877, -0.893, -2.613); force (-0.849, -2.233, -3.620)
C11: at (0.200, -0.648, -1.858); force (2.234, 0.518, 1.416)
C12: at (1.012, -1.194, 1.915); force (5.242, 3.515, -0.204)
F13: at (1.972, -1.422, 2.808); force (1.429, -0.771, 0.955)
F14: at (-0.046, -1.431, 2.464); force (-6.073, -1.861, 2.124)
F15: at (1.255, -1.965, 0.909); force (-0.131, -1.207, -1.773)
H16: at (0.598, 1.688, 4.004); force (-0.118, 0.050, 0.548)
H17: at (2.216, 0.073, -0.309); force (-0.475, 0.558, -0.031)
H18: at (1.517, 1.712, 0.028); force (0.182, 0.463, -0.201)
H19: at (-1.262, 1.595, 0.246); force (0.356, -0.868, -0.887)
H20: at (-3.185, 1.036, -1.029); force (1.506, -0.567, -0.900)
H21: at (-0.769, -1.560, -3.534); force (-0.455, 0.921, 1.485)
H22: at (1.184, -1.109, -2.028); force (-0.673, 0.158, -0.085)

## NC[C@H]1CC[C@@H](C2CCC2)C1=O

Energy above the relaxed shape: 0.743 eV

N1: at (-0.446, 2.683, 0.535); force (-1.834, 0.831, 1.573)
C2: at (-0.122, 2.898, -0.861); force (-0.524, 0.159, -0.519)
C3: at (0.335, 1.602, -1.454); force (1.149, -1.858, 1.035)
C4: at (1.693, 0.999, -0.866); force (-1.932, 0.056, -3.084)
C5: at (1.582, -0.491, -1.130); force (-2.490, 0.384, -1.356)
C6: at (0.059, -0.832, -0.851); force (1.488, 0.348, 0.055)
C7: at (-0.144, -1.086, 0.637); force (-1.328, -0.409, -0.441)
C8: at (0.376, -2.419, 1.212); force (1.129, 2.087, 2.921)
C9: at (-0.876, -2.462, 2.141); force (-0.953, -1.244, -2.399)
C10: at (-1.576, -1.466, 1.146); force (1.206, -3.062, -1.900)
C11: at (-0.634, 0.433, -1.242); force (-1.388, 1.133, 0.300)
O12: at (-1.849, 0.577, -1.279); force (0.678, -0.237, -0.093)
H13: at (-0.574, 3.604, 1.022); force (0.313, -1.193, -0.673)
H14: at (-1.407, 2.243, 0.623); force (1.583, 0.562, -0.369)
H15: at (-0.977, 3.273, -1.453); force (0.317, -0.017, 0.188)
H16: at (0.701, 3.609, -0.958); force (-0.127, 0.089, 0.181)
H17: at (0.420, 1.685, -2.515); force (0.249, 0.171, -0.949)
H18: at (1.720, 1.207, 0.135); force (0.229, 0.577, 2.565)
H19: at (2.509, 1.435, -1.390); force (0.854, 0.382, -0.156)
H20: at (2.199, -1.049, -0.516); force (1.361, -1.246, 1.078)
H21: at (1.761, -0.730, -2.187); force (0.279, 0.129, 0.275)
H22: at (-0.322, -1.659, -1.440); force (-0.016, -0.247, -0.024)
H23: at (0.160, -0.217, 1.191); force (0.543, 0.302, 0.414)
H24: at (1.368, -2.351, 1.765); force (-1.086, -0.255, -0.818)
H25: at (0.403, -3.180, 0.508); force (-0.028, -1.426, -1.329)
H26: at (-1.362, -3.452, 2.281); force (0.306, 0.650, -0.120)
H27: at (-0.733, -2.029, 3.071); force (0.535, 0.864, 1.751)
H28: at (-2.226, -0.747, 1.496); force (-1.214, 1.667, 0.851)
H29: at (-2.119, -2.063, 0.333); force (0.702, 0.804, 1.044)

## C[S@](=O)[C@@H]1C(=O)NC(=O)[C@H]1CCO

Energy above the relaxed shape: 0.477 eV

C1: at (-0.937, -1.186, 2.661); force (1.277, -1.722, -0.295)
S2: at (0.411, -0.252, 1.894); force (-0.110, 0.852, 2.074)
O3: at (0.028, 1.198, 2.131); force (0.260, -0.859, -0.681)
C4: at (0.112, -0.675, 0.196); force (-1.685, 1.369, -0.641)
C5: at (0.662, -2.014, -0.126); force (-0.920, -1.087, 1.719)
O6: at (0.368, -3.051, 0.452); force (0.360, 0.533, -0.665)
N7: at (1.559, -1.843, -1.097); force (1.601, -2.171, -1.509)
C8: at (1.703, -0.554, -1.577); force (-0.229, 0.089, 1.336)
O9: at (2.442, -0.248, -2.448); force (0.841, 0.482, -1.305)
C10: at (0.808, 0.343, -0.738); force (-0.630, -1.059, -0.587)
C11: at (-0.098, 1.140, -1.668); force (-2.193, -0.049, 2.905)
C12: at (-0.880, 2.235, -0.879); force (0.024, -0.272, -0.468)
O13: at (-1.796, 1.722, 0.081); force (1.269, 0.014, 0.895)
H14: at (-0.788, -2.272, 2.318); force (-0.352, 1.500, 0.697)
H15: at (-0.882, -1.058, 3.754); force (0.202, -0.125, -0.576)
H16: at (-1.848, -0.777, 2.295); force (-0.758, 0.298, -0.378)
H17: at (-0.982, -0.645, 0.069); force (0.319, -0.111, -0.144)
H18: at (2.085, -2.662, -1.474); force (-0.637, 1.219, 0.358)
H19: at (1.399, 1.009, -0.148); force (0.668, 0.575, 0.246)
H20: at (0.470, 1.616, -2.385); force (1.205, 0.814, -1.748)
H21: at (-0.877, 0.508, -2.088); force (0.241, -0.252, -0.376)
H22: at (-0.171, 2.930, -0.431); force (0.108, 0.006, 0.252)
H23: at (-1.467, 2.814, -1.582); force (-0.097, 0.038, -0.243)
H24: at (-1.269, 1.684, 0.931); force (-0.766, -0.083, -0.869)

## COP(OC)OCP(C)C

Energy above the relaxed shape: 3.971 eV

C1: at (-2.032, 1.540, -2.776); force (1.643, -0.102, -2.629)
O2: at (-1.700, 1.006, -1.592); force (-0.714, -1.505, 3.116)
P3: at (-0.383, 1.449, -0.819); force (0.919, 1.786, -3.482)
O4: at (0.504, 0.505, -1.847); force (3.008, 0.715, 0.199)
C5: at (1.964, 0.734, -1.677); force (0.907, 0.060, -1.777)
O6: at (-0.409, 0.570, 0.385); force (-1.153, -3.152, 3.764)
C7: at (-0.858, -0.929, 0.372); force (8.790, 1.506, -2.099)
P8: at (0.000, -1.742, 1.724); force (-11.349, -5.252, 0.371)
C9: at (-0.691, -0.896, 3.160); force (2.252, 2.281, -0.663)
C10: at (1.515, -1.474, 1.734); force (13.942, 4.298, -0.668)
H11: at (-1.381, 1.065, -3.594); force (-1.296, 0.565, 0.752)
H12: at (-3.068, 1.378, -2.868); force (-1.165, -0.037, -0.871)
H13: at (-1.786, 2.577, -2.759); force (-0.134, 1.161, -0.394)
H14: at (2.486, 0.347, -2.656); force (-1.144, 0.530, 1.863)
H15: at (2.423, 0.130, -0.800); force (-0.979, 1.349, -1.242)
H16: at (2.215, 1.891, -1.688); force (-0.580, -2.345, 0.600)
H17: at (-0.453, -1.322, -0.619); force (-1.118, 0.433, 1.296)
H18: at (-1.797, -0.933, 0.545); force (-6.464, -0.140, 0.637)
H19: at (-1.701, -0.849, 3.337); force (-2.609, -0.706, -0.267)
H20: at (-0.263, -1.160, 4.098); force (0.735, -0.463, 0.546)
H21: at (-0.457, 0.170, 2.976); force (0.229, -0.114, 0.395)
H22: at (1.732, -0.291, 1.683); force (0.000, -2.073, 0.430)
H23: at (2.224, -1.843, 0.865); force (-2.022, 0.398, 1.192)
H24: at (2.166, -1.896, 2.602); force (-1.695, 0.811, -1.070)

## CP(C)c1ccc(OC(F)(F)F)o1

Energy above the relaxed shape: 1.700 eV

C1: at (2.659, 0.483, -0.188); force (-0.092, -0.005, 0.030)
P2: at (1.547, 0.748, -1.627); force (-0.044, 0.151, -0.078)
C3: at (1.596, -0.940, -2.351); force (-0.037, 0.018, 0.054)
C4: at (-0.047, 0.672, -0.787); force (4.558, -4.225, 0.591)
C5: at (-1.105, 1.336, -0.709); force (-2.195, 12.947, -7.688)
C6: at (-2.122, 0.977, 0.038); force (-2.771, -2.798, 3.271)
C7: at (-1.572, -0.153, 0.535); force (-0.050, -1.198, 0.824)
O8: at (-2.060, -1.113, 1.370); force (0.055, -0.092, 0.105)
C9: at (-1.968, -0.834, 2.699); force (0.016, -0.080, -0.064)
F10: at (-2.388, -1.897, 3.351); force (0.002, 0.014, 0.011)
F11: at (-0.723, -0.560, 3.066); force (-0.009, 0.003, 0.006)
F12: at (-2.725, 0.204, 3.039); force (-0.018, 0.029, 0.009)
O13: at (-0.332, -0.377, 0.068); force (0.233, -1.819, 1.120)
H14: at (2.373, -0.394, 0.391); force (0.006, 0.005, 0.001)
H15: at (2.633, 1.361, 0.455); force (0.005, 0.004, 0.001)
H16: at (3.677, 0.357, -0.552); force (0.008, -0.003, -0.027)
H17: at (1.382, -1.708, -1.608); force (-0.002, -0.005, 0.000)
H18: at (0.872, -1.009, -3.160); force (-0.016, -0.006, -0.020)
H19: at (2.588, -1.110, -2.767); force (0.002, 0.015, 0.006)
H20: at (-1.172, 2.416, -1.411); force (0.187, -3.152, 2.055)
H21: at (-3.100, 1.362, 0.260); force (0.159, 0.196, -0.207)